**Electron affinities of radicals, calculated (gas phase, 298.15 K, ±2 kJ/mol)**

radical,anion,electron affinity (kJ/mol)
[CH2]C(=O)Nc1cc(=O)[nH]c(=O)[nH]1,[CH2-]C(=O)Nc1cc(=O)[nH]c(=O)[nH]1,292
CC(=O)[N]c1cc(=O)[nH]c(=O)[nH]1,CC(=O)[N-]c1cc(=O)[nH]c(=O)[nH]1,358
CC(=O)NC1=CC(=O)[N]C(=O)N1,CC(=O)Nc1cc(=O)[n-]c(=O)[nH]1,370
CC(=O)NC1=CC(=O)NC(=O)[N]1,CC(=O)Nc1cc(=O)[nH]c(=O)[n-]1,353